Conformers, calculated (gas phase, atoms numbered as in the SMILES, hydrogens last, from a machine-learned potential, ±0.1 kcal/mol):

Nc1cnc2occc2c1CO

conformer: shape, energy above the lowest (kcal/mol)
1: H13-N1-C2-C3 16°; C9-C10-C11-O12 -123°; C10-C11-O12-H20 59°; hydrogen bond N1-H···O12 2.20 Å, 0.00
2: H13-N1-C2-C3 -143°; C9-C10-C11-O12 122°; C10-C11-O12-H20 177°; hydrogen bond N1-H···O12 2.18 Å, 1.09
3: H13-N1-C2-C3 -126°; C9-C10-C11-O12 -118°; C10-C11-O12-H20 -51°, 1.56
4: H13-N1-C2-C3 99°; C9-C10-C11-O12 -150°; C10-C11-O12-H20 -61°, 3.63

N#Cc1cc(C(=O)O)n[nH]1

1: C4-C5-C6-O7 0°; C5-C6-O8-H12 180°, 0.00
2: C4-C5-C6-O7 1°; C5-C6-O8-H12 0°; hydrogen bond O8-H···N9 2.14 Å, 0.16
3: C4-C5-C6-O7 179°; C5-C6-O8-H12 180°, 0.77

C1N[C@H]2OCO[C@@H]2N1

1: differs in other angles, 0.00
2: differs in other angles, 1.20

CCO[C@H]1CO[C@@H]2CCCC[C@H]2[C@H]1C(=O)N[C@@]12CN[C@@H]1CCCN2

1: C1-C2-O3-C4 -178°; C2-O3-C4-C5 84°; C12-C13-C14-O15 43°; C13-C14-N16-C17 -174°; C14-N16-C17-C18 -117°, 0.00
2: C1-C2-O3-C4 -64°; C2-O3-C4-C5 176°; C12-C13-C14-O15 -52°; C13-C14-N16-C17 174°; C14-N16-C17-C18 71°; hydrogen bond N16-H···O3 1.93 Å, 1.35
3: C1-C2-O3-C4 69°; C2-O3-C4-C5 135°; C12-C13-C14-O15 -99°; C13-C14-N16-C17 174°; C14-N16-C17-C18 74°, 2.68
4: C1-C2-O3-C4 173°; C2-O3-C4-C5 73°; C12-C13-C14-O15 51°; C13-C14-N16-C17 -179°; C14-N16-C17-C18 63°, 5.29
5: C1-C2-O3-C4 172°; C2-O3-C4-C5 75°; C12-C13-C14-O15 -85°; C13-C14-N16-C17 179°; C14-N16-C17-C18 -52°; hydrogen bond N16-H···O3 1.85 Å, 7.41

C=C/C(=C/CC(C)=O)C1CC1

1: C1-C2-C3-C4 174°; C3-C4-C5-C6 111°; C4-C5-C6-C7 -81°; C2-C3-C9-C10 -132°, 0.00
2: C1-C2-C3-C4 175°; C3-C4-C5-C6 -110°; C4-C5-C6-C7 175°; C2-C3-C9-C10 -133°, 0.02
3: C1-C2-C3-C4 176°; C3-C4-C5-C6 -109°; C4-C5-C6-C7 -58°; C2-C3-C9-C10 -137°, 0.02
4: C1-C2-C3-C4 176°; C3-C4-C5-C6 143°; C4-C5-C6-C7 -169°; C2-C3-C9-C10 -135°, 0.16
5: C1-C2-C3-C4 -175°; C3-C4-C5-C6 -50°; C4-C5-C6-C7 -45°; C2-C3-C9-C10 64°, 0.64

CSc1cccc(/C=C/CN(C)C)c1

1: C1-S2-C3-C4 -179°; C6-C7-C8-C9 -180°; C8-C9-C10-N11 -124°; C9-C10-N11-C12 68°, 0.00
2: C1-S2-C3-C4 -2°; C6-C7-C8-C9 -4°; C8-C9-C10-N11 -127°; C9-C10-N11-C12 68°, 0.14
3: C1-S2-C3-C4 0°; C6-C7-C8-C9 -13°; C8-C9-C10-N11 -128°; C9-C10-N11-C12 67°, 0.18
4: C1-S2-C3-C4 117°; C6-C7-C8-C9 -12°; C8-C9-C10-N11 126°; C9-C10-N11-C12 171°, 1.14